Bond lengths and angles of S\C=C/C=C\C=C/[C@@H]1CO1, computed (isolated molecules, atoms numbered as in the SMILES, hydrogens last):

bond: length (Å)
S1-C2: 1.755
C2=C3: 1.345
C3-C4: 1.446
C4=C5: 1.353
C5-C6: 1.450
C6=C7: 1.346
C7-C8: 1.478
C8-C9: 1.470
C9-O10: 1.427
O10-C8: 1.427
S1-H11: 1.335
C2-H12: 1.080
C3-H13: 1.081
C4-H14: 1.084
C5-H15: 1.079
C6-H16: 1.083
C7-H17: 1.084
C8-H18: 1.085
C9-H19: 1.083
C9-H20: 1.082

angle: value (degrees)
S1-C2-C3: 123.6
C2-C3-C4: 124.3
C3-C4-C5: 126.6
C4-C5-C6: 124.5
C5-C6-C7: 127.3
C6-C7-C8: 129.5
C7-C8-C9: 122.0
C7-C8-O10: 120.2
C9-C8-O10: 59.0
C8-C9-O10: 59.0
C9-O10-C8: 62.0